# Conformers (calculated, gas phase, atoms numbered as in the SMILES, hydrogens last, machine-learned potential, ±0.4 kJ/mol)

## CC(C)(CC=O)C(=O)O

| conformer | shape | ΔE (kJ/mol) |
| --- | --- | --- |
| 1 | C1-C2-C4-C5 -174°; C2-C4-C5-O6 3°; C1-C2-C7-O8 83°; C2-C7-O9-H19 178° | 0.00 |
| 2 | C1-C2-C4-C5 -61°; C2-C4-C5-O6 130°; C1-C2-C7-O8 -11°; C2-C7-O9-H19 177° | 5.96 |
| 3 | C1-C2-C4-C5 56°; C2-C4-C5-O6 100°; C1-C2-C7-O8 119°; C2-C7-O9-H19 -180° | 9.26 |
| 4 | C1-C2-C4-C5 60°; C2-C4-C5-O6 -114°; C1-C2-C7-O8 0°; C2-C7-O9-H19 180° | 10.58 |
| 5 | C1-C2-C4-C5 62°; C2-C4-C5-O6 118°; C1-C2-C7-O8 -6°; C2-C7-O9-H19 177° | 10.73 |

## CC(C)(CC=O)C1CC1

| conformer | shape | ΔE (kJ/mol) |
| --- | --- | --- |
| 1 | C1-C2-C4-C5 175°; C2-C4-C5-O6 100°; C1-C2-C7-C8 79° | 0.00 |
| 2 | C1-C2-C4-C5 180°; C2-C4-C5-O6 2°; C1-C2-C7-C8 27° | 1.60 |
| 3 | C1-C2-C4-C5 -68°; C2-C4-C5-O6 -123°; C1-C2-C7-C8 33° | 1.60 |
| 4 | C1-C2-C4-C5 -61°; C2-C4-C5-O6 1°; C1-C2-C7-C8 159° | 1.90 |
| 5 | C1-C2-C4-C5 -61°; C2-C4-C5-O6 -112°; C1-C2-C7-C8 -85° | 4.78 |